Isomers of C12H16O3 (computed, gas phase, 298.15 K, ±3 kJ/mol)

isomer: relative enthalpy (kJ/mol)
COC(CC(C)=O)(OC)c1ccccc1: 0.0
COC(C=O)(CCc1ccccc1)OC: 42.2